**Electron affinities of radicals (calculated, gas phase, 298.15 K, from a machine-learned potential, ±1.9 kJ/mol)**

radical: anion, electron affinity (kJ/mol)
- N#CC[C](N)C(=O)O: N#CC[C-](N)C(=O)O, 156.7
- N#C[CH]C(N)C(=O)O: N#C[CH-]C(N)C(=O)O, 208.3